# Tautomeric equilibria (computed, gas phase, 298.15 K, machine-learned potential, ±1.5 kJ/mol)

| tautomer A | tautomer B | ΔH (A to B) (kJ/mol) | ΔG (A to B) (kJ/mol) |
| --- | --- | --- | --- |
| [O-][N+](O)=C1CCOCN1 | O=[N+]([O-])C1CCOCN1 | -41.7 | -39.6 |
| [O-][N+](O)=C1CCSC1 | O=[N+]([O-])C1CCSC1 | -45.3 | -43.8 |
| [O-][NH+](O)C1=NSCC1 | O=[N+]([O-])C1CCSN1 | -78.4 | -76.8 |
| [O-][N+](O)=C1CCSN1 | O=[N+]([O-])C1CCSN1 | -43.9 | -43.6 |
| [O-][NH+](O)C1=CCSN1 | O=[N+]([O-])C1CCSN1 | -134.9 | -134.0 |
| [O-][N+](O)=C1CNCO1 | O=[N+]([O-])C1CNCO1 | -70.4 | -69.1 |
| [O-][N+](O)=C1NCCCS1 | O=[N+]([O-])C1NCCCS1 | -36.3 | -34.1 |
| [O-][N+](O)=C1NCCO1 | O=[N+]([O-])C1NCCO1 | -69.0 | -66.3 |
| O=NCC1SC1=[N+]([O-])O | O=[N+]([O-])C1SC1C=NO | -171.2 | -165.8 |
| [O-][N+](O)=C1SC1C=NO | O=[N+]([O-])C1SC1C=NO | -102.1 | -98.8 |
| O=NCC1SC1[N+](=O)[O-] | O=[N+]([O-])C1SC1C=NO | -67.4 | -67.0 |
| [O-][N+](O)=C1SCC1O | O=[N+]([O-])C1SCC1O | -52.9 | -48.7 |